**Calculated bond dissociation enthalpies (gas phase, 298.15 K, ±2 kJ/mol)**

Nc1ccc(C2COC(=O)C2)cc1

bond	radicals formed	bond dissociation enthalpy (kJ/mol)
C-H	Nc1ccc([C]2COC(=O)C2)cc1 + hydrogen atom ([H])	354
N-H	[NH]c1ccc(C2COC(=O)C2)cc1 + hydrogen atom ([H])	382
C-H	Nc1ccc(C2[CH]C(=O)OC2)cc1 + hydrogen atom ([H])	397
C-H	Nc1ccc(C2[CH]OC(=O)C2)cc1 + hydrogen atom ([H])	404
C-C	Nc1cc[c]cc1 + O=C1C[CH]CO1	426
C-N	amino radical ([NH2]) + O=C1CC(c2cc[c]cc2)CO1	436
C-H	Nc1c[c]c(C2COC(=O)C2)cc1 + hydrogen atom ([H])	466
C-H	Nc1[c]cc(C2COC(=O)C2)cc1 + hydrogen atom ([H])	473

C#CC1CCC(c2ccncc2)CC1

bond	radicals formed	bond dissociation enthalpy (kJ/mol)
C-H	C#C[C]1CCC(c2ccncc2)CC1 + hydrogen atom ([H])	366
C-H	C#CC1CC[C](c2ccncc2)CC1 + hydrogen atom ([H])	370
C-H	C#CC1C[CH]C(c2ccncc2)CC1 + hydrogen atom ([H])	415
C-H	C#CC1[CH]CC(c2ccncc2)CC1 + hydrogen atom ([H])	420
C-C	C#CC1CC[CH]CC1 + [c]1ccncc1	428
C-H	C#CC1CCC(c2c[c]ncc2)CC1 + hydrogen atom ([H])	449
C-H	C#CC1CCC(c2[c]cncc2)CC1 + hydrogen atom ([H])	471
C-C	[C]#C + [CH]1CCC(c2ccncc2)CC1	521
C-H	[C]#CC1CCC(c2ccncc2)CC1 + hydrogen atom ([H])	556